## Computed electron affinities of radicals (gas phase, 298.15 K, ±1.9 kJ/mol)

{"radical": "O=[N+]([O-])C1=C[N]N=C1", "anion": "O=[N+]([O-])c1cn[n-]c1", "electron_affinity_kj_per_mol": 404}